## Electron affinities of radicals, calculated (isolated molecules, 298.15 K, machine-learned potential, ±0.019 eV)

radical: anion, electron affinity (eV)
O=C[CH]C(O)CO: O=C[CH-]C(O)CO, 2.562
O=C[CH]C(O)S: O=C[CH-]C(O)S, 2.635
[O]CC(O)CC=O: O=CCC(O)C[O-], 2.713
O=CCC(O)[S]: O=CCC(O)[S-], 2.770
[O]C(CO)CC=O: O=CCC([O-])CO, 2.879